**Computed tautomeric equilibria (gas phase, 298.15 K, ±0.6 kcal/mol)**

tautomer A: tautomer B; ΔH (A to B) (kcal/mol); ΔG (A to B) (kcal/mol); B at equilibrium (%)
C=NOC(O)=Cc1ccc(C)cc1: C=NOC(=O)Cc1ccc(C)cc1; -17.2; -17.0; >99
C=NOC(O)=Cc1ccc(Cl)cc1: C=NOC(=O)Cc1ccc(Cl)cc1; -16.5; -16.3; >99
C=NOC(O)=Cc1ccc(F)cc1: C=NOC(=O)Cc1ccc(F)cc1; -16.9; -16.8; >99
C=NOC(O)=Cc1ccc(OC)cc1: C=NOC(=O)Cc1ccc(OC)cc1; -17.4; -17.3; >99
C=NOC(O)=Cc1ccc([N+](=O)[O-])cc1: C=NOC(=O)Cc1ccc([N+](=O)[O-])cc1; -15.1; -15.0; >99
C=NOC(O)=Cc1ccco1: C=NOC(=O)Cc1ccco1; -15.3; -16.1; >99
C=NOC(O)=Cc1cccs1: C=NOC(=O)Cc1cccs1; -15.8; -16.2; >99
CC#CC=NOC(O)=CB(O)O: CC#CC=NOC(=O)CB(O)O; -16.0; -16.0; >99